Distorted molecules, computed positions (Å), relaxed positions (Å), forces (eV/Å, ±0.009) and work on the way back, half of force times distance (eV). Atoms in the order of the SMILES, hydrogens last

CO[C@@H](O)/C=C/C(C)(C)C

| atom | x (Å) | y (Å) | z (Å) | x0 (Å) | y0 (Å) | z0 (Å) | Fx (eV/Å) | Fy (eV/Å) | Fz (eV/Å) | work (eV) |
| --- | --- | --- | --- | --- | --- | --- | --- | --- | --- | --- |
| C1 | 3.15 | -2.99 | 0.02 | 3.13 | -2.98 | 0.04 | -0.40 | 0.96 | 0.57 | 0.01 |
| O2 | 1.87 | -2.35 | 0.06 | 1.84 | -2.38 | 0.06 | -0.15 | -1.69 | -0.29 | 0.03 |
| C3 | 1.91 | -0.99 | 0.11 | 1.91 | -0.98 | 0.11 | 0.51 | 1.69 | 1.15 | 0.01 |
| O4 | 2.46 | -0.40 | -1.04 | 2.46 | -0.43 | -1.05 | -0.34 | -0.25 | -0.90 | 0.01 |
| C5 | 0.51 | -0.51 | 0.39 | 0.51 | -0.50 | 0.39 | 0.44 | 0.53 | -0.52 | 0.00 |
| C6 | 0.00 | 0.59 | -0.20 | -0.03 | 0.57 | -0.19 | -1.07 | -1.67 | 1.33 | 0.04 |
| C7 | -1.42 | 1.08 | 0.02 | -1.42 | 1.11 | 0.03 | -0.92 | 0.90 | -0.03 | 0.01 |
| C8 | -1.31 | 2.58 | 0.47 | -1.30 | 2.56 | 0.49 | 0.74 | -1.31 | 0.75 | 0.02 |
| C9 | -2.25 | 0.30 | 1.09 | -2.20 | 0.31 | 1.07 | 2.84 | -0.11 | -1.24 | 0.08 |
| C10 | -2.19 | 1.02 | -1.33 | -2.16 | 1.07 | -1.31 | 1.58 | 2.83 | 0.32 | 0.10 |
| H11 | 2.96 | -4.04 | 0.00 | 2.97 | -4.05 | 0.02 | 0.00 | -0.37 | -0.09 | 0.00 |
| H12 | 3.69 | -2.66 | -0.86 | 3.70 | -2.67 | -0.84 | 0.22 | -0.10 | 0.10 | 0.00 |
| H13 | 3.68 | -2.73 | 0.96 | 3.69 | -2.71 | 0.94 | 0.07 | -0.13 | -0.51 | 0.00 |
| H14 | 2.63 | -0.67 | 0.91 | 2.59 | -0.68 | 0.91 | -0.60 | -0.18 | -0.41 | 0.01 |
| H15 | 1.84 | -0.61 | -1.77 | 1.84 | -0.61 | -1.76 | 0.44 | 0.18 | 0.41 | 0.00 |
| H16 | -0.05 | -1.09 | 1.11 | -0.03 | -1.09 | 1.12 | -0.13 | -0.10 | 0.11 | 0.00 |
| H17 | 0.60 | 1.12 | -0.88 | 0.57 | 1.13 | -0.90 | 0.56 | 0.70 | -0.73 | 0.00 |
| H18 | -0.78 | 3.16 | -0.27 | -0.74 | 3.16 | -0.24 | 0.23 | 0.14 | -0.09 | 0.00 |
| H19 | -0.78 | 2.62 | 1.46 | -0.77 | 2.63 | 1.44 | -0.52 | 0.13 | -0.99 | 0.01 |
| H20 | -2.29 | 3.01 | 0.58 | -2.28 | 3.01 | 0.60 | -0.53 | 0.21 | 0.15 | 0.00 |
| H21 | -3.18 | 0.75 | 1.18 | -3.20 | 0.75 | 1.19 | -1.59 | 0.68 | 0.31 | 0.02 |
| H22 | -1.68 | 0.34 | 2.00 | -1.70 | 0.33 | 2.04 | -0.14 | -0.03 | 0.71 | 0.02 |
| H23 | -2.33 | -0.73 | 0.78 | -2.32 | -0.73 | 0.77 | -0.26 | -0.37 | -0.02 | 0.00 |
| H24 | -1.57 | 1.64 | -2.05 | -1.62 | 1.62 | -2.07 | -0.88 | -0.78 | 0.48 | 0.02 |
| H25 | -2.26 | 0.04 | -1.67 | -2.29 | 0.04 | -1.65 | -0.35 | -1.41 | -0.56 | 0.00 |
| H26 | -3.16 | 1.54 | -1.23 | -3.15 | 1.52 | -1.21 | 0.26 | -0.46 | -0.05 | 0.01 |

Sum of the work: 0.42 eV. Energy above the relaxed shape: 0.40 eV

C=C[C@@H]1CC[C@H](c2ccc(C)cc2)C1

| atom | x (Å) | y (Å) | z (Å) | x0 (Å) | y0 (Å) | z0 (Å) | Fx (eV/Å) | Fy (eV/Å) | Fz (eV/Å) | work (eV) |
| --- | --- | --- | --- | --- | --- | --- | --- | --- | --- | --- |
| C1 | 2.28 | 1.69 | -4.21 | 2.27 | 1.69 | -4.20 | 0.80 | 0.23 | -0.25 | -0.01 |
| C2 | 1.49 | 1.01 | -3.40 | 1.46 | 1.02 | -3.39 | -1.33 | -0.10 | -0.60 | 0.02 |
| C3 | 1.82 | 0.54 | -2.06 | 1.81 | 0.53 | -2.03 | 0.65 | -1.38 | 1.57 | 0.03 |
| C4 | 1.67 | -1.03 | -1.83 | 1.66 | -0.99 | -1.85 | -1.23 | 2.44 | -0.42 | 0.06 |
| C5 | 1.70 | -1.17 | -0.33 | 1.70 | -1.19 | -0.34 | -0.68 | -2.26 | 0.64 | 0.02 |
| C6 | 1.13 | 0.10 | 0.27 | 1.11 | 0.12 | 0.28 | 0.13 | 1.00 | 0.85 | 0.01 |
| C7 | -0.13 | -0.09 | 1.05 | -0.13 | -0.08 | 1.10 | -1.05 | -0.16 | 2.03 | 0.05 |
| C8 | -1.25 | -0.83 | 0.57 | -1.22 | -0.79 | 0.58 | 2.68 | 1.66 | -0.07 | 0.07 |
| C9 | -2.36 | -0.96 | 1.31 | -2.38 | -0.96 | 1.32 | -3.05 | -1.58 | 0.18 | 0.03 |
| C10 | -2.48 | -0.45 | 2.59 | -2.50 | -0.44 | 2.61 | -1.19 | 0.34 | 0.88 | 0.02 |
| C11 | -3.77 | -0.60 | 3.42 | -3.76 | -0.61 | 3.40 | -0.33 | 0.16 | -1.81 | 0.02 |
| C12 | -1.42 | 0.26 | 3.11 | -1.41 | 0.26 | 3.13 | -0.04 | 0.02 | 1.09 | 0.01 |
| C13 | -0.26 | 0.42 | 2.39 | -0.25 | 0.44 | 2.38 | 1.00 | -0.22 | -2.31 | 0.01 |
| C14 | 0.90 | 1.05 | -0.93 | 0.89 | 1.05 | -0.93 | -0.43 | -0.37 | -0.87 | 0.00 |
| H15 | 3.31 | 1.93 | -3.91 | 3.28 | 1.94 | -3.90 | -0.59 | -0.05 | -0.21 | 0.01 |
| H16 | 1.94 | 2.00 | -5.20 | 1.95 | 2.02 | -5.18 | 0.12 | -0.01 | 0.19 | 0.00 |
| H17 | 0.45 | 0.77 | -3.74 | 0.45 | 0.79 | -3.72 | 0.77 | 0.17 | 0.26 | 0.00 |
| H18 | 2.87 | 0.77 | -1.79 | 2.85 | 0.81 | -1.80 | -0.47 | 0.11 | -0.28 | 0.01 |
| H19 | 0.68 | -1.29 | -2.26 | 0.69 | -1.29 | -2.26 | 0.25 | -0.17 | 0.19 | 0.00 |
| H20 | 2.42 | -1.54 | -2.35 | 2.43 | -1.56 | -2.38 | 1.11 | -1.01 | -0.77 | 0.03 |
| H21 | 2.72 | -1.34 | 0.02 | 2.73 | -1.32 | 0.00 | 0.02 | 0.05 | -0.06 | 0.00 |
| H22 | 1.10 | -2.11 | -0.03 | 1.14 | -2.07 | -0.02 | 0.88 | 1.46 | -0.20 | 0.05 |
| H23 | 1.87 | 0.60 | 0.96 | 1.87 | 0.57 | 0.93 | -0.59 | -0.59 | -0.71 | 0.02 |
| H24 | -1.16 | -1.20 | -0.42 | -1.16 | -1.21 | -0.42 | -0.19 | -0.59 | -0.95 | 0.00 |
| H25 | -3.24 | -1.54 | 0.88 | -3.21 | -1.52 | 0.90 | 1.13 | 0.77 | 0.55 | 0.03 |
| H26 | -4.27 | -1.55 | 3.14 | -4.27 | -1.54 | 3.14 | 0.18 | 0.74 | 0.31 | 0.00 |
| H27 | -4.48 | 0.27 | 3.20 | -4.46 | 0.21 | 3.20 | 0.71 | -1.00 | 0.18 | 0.04 |
| H28 | -3.57 | -0.59 | 4.47 | -3.56 | -0.62 | 4.47 | 0.17 | -0.05 | 0.55 | 0.00 |
| H29 | -1.47 | 0.66 | 4.13 | -1.47 | 0.67 | 4.13 | -0.07 | -0.15 | -0.48 | 0.00 |
| H30 | 0.58 | 0.96 | 2.81 | 0.58 | 0.98 | 2.81 | 0.03 | 0.04 | 0.10 | 0.00 |
| H31 | -0.15 | 0.98 | -1.29 | -0.15 | 0.97 | -1.27 | 0.45 | -0.07 | 0.22 | 0.00 |
| H32 | 1.07 | 2.08 | -0.69 | 1.06 | 2.10 | -0.69 | 0.13 | 0.58 | 0.20 | 0.01 |

Sum of the work: 0.55 eV. Energy above the relaxed shape: 0.56 eV